Conformers (computed, gas phase, atoms numbered as in the SMILES, hydrogens last, ±0.1 kcal/mol)

**NC(=O)COC(=O)[C@H](N)Cc1ccccc1**

conformer	shape	ΔE (kcal/mol)
1	H17-N1-C2-O3 8°; N1-C2-C4-O5 -10°; C2-C4-O5-C6 151°; C4-O5-C6-O7 4°; O5-C6-C8-N9 -140°	0.00
2	H17-N1-C2-O3 -170°; N1-C2-C4-O5 15°; C2-C4-O5-C6 -146°; C4-O5-C6-O7 -2°; O5-C6-C8-N9 20°	0.89
3	H17-N1-C2-O3 -180°; N1-C2-C4-O5 1°; C2-C4-O5-C6 -86°; C4-O5-C6-O7 -15°; O5-C6-C8-N9 -46°; hydrogen bond N1-H···N9 2.30 Å	1.38
4	H17-N1-C2-O3 -8°; N1-C2-C4-O5 1°; C2-C4-O5-C6 -107°; C4-O5-C6-O7 -6°; O5-C6-C8-N9 -2°	1.95

**CC(=O)N1CCC(O)CC1**

conformer	shape	ΔE (kcal/mol)
1	C1-C2-N4-C5 174°; C6-C7-O8-H19 -58°	0.00
2	C1-C2-N4-C5 -174°; C6-C7-O8-H19 -57°	0.17
3	C1-C2-N4-C5 174°; C6-C7-O8-H19 -177°	0.30
4	C1-C2-N4-C5 179°; C6-C7-O8-H19 48°	1.58
5	C1-C2-N4-C5 176°; C6-C7-O8-H19 52°	4.47

**C=C[C@H](S/C=C/N)[Si](C)(C)C**

conformer	shape	ΔE (kcal/mol)
1	C1-C2-C3-S4 -123°; C2-C3-S4-C5 62°; C3-S4-C5-C6 117°; C5-C6-N7-H18 151°; C2-C3-Si8-C9 180°	0.00
2	C1-C2-C3-S4 -122°; C2-C3-S4-C5 64°; C3-S4-C5-C6 111°; C5-C6-N7-H18 -152°; C2-C3-Si8-C9 -58°	0.05
3	C1-C2-C3-S4 -117°; C2-C3-S4-C5 69°; C3-S4-C5-C6 -103°; C5-C6-N7-H18 -18°; C2-C3-Si8-C9 68°	0.10
4	C1-C2-C3-S4 24°; C2-C3-S4-C5 72°; C3-S4-C5-C6 -109°; C5-C6-N7-H18 19°; C2-C3-Si8-C9 74°	0.99

**C=C[C@H](S/C=C\N)[Si](C)(C)C**

conformer	shape	ΔE (kcal/mol)
1	C1-C2-C3-S4 -120°; C2-C3-S4-C5 69°; C3-S4-C5-C6 78°; C5-C6-N7-H18 154°; C2-C3-Si8-C9 65°	0.00
2	C1-C2-C3-S4 -122°; C2-C3-S4-C5 63°; C3-S4-C5-C6 122°; C5-C6-N7-H18 -17°; C2-C3-Si8-C9 58°	0.29
3	C1-C2-C3-S4 17°; C2-C3-S4-C5 64°; C3-S4-C5-C6 -129°; C5-C6-N7-H18 16°; C2-C3-Si8-C9 -167°	1.09